# Tautomeric equilibria, computed (isolated molecules, 298.15 K, machine-learned potential, ±1.6 kJ/mol)

tautomer A	tautomer B	ΔH (A to B) (kJ/mol)	ΔG (A to B) (kJ/mol)
CCC(N)CCC(=O)O	CCC(N)CC=C(O)O	79.8	81.2
N#CC1CC(O)OC1=O	N#CC1=C(O)OC(O)C1	63.0	62.4
CN(CF)C(=O)CBr	CN(CF)C(O)=CBr	81.4	84.0
C=Cc1nc(O)co1	C=CC1=NC(=O)CO1	-24.4	-24.5